Enthalpies of isomers of C9H13F3O, computed (gas phase, 298.15 K, machine-learned potential, ±0.2 kcal/mol):

isomer	ΔH relative to the lowest isomer listed (kcal/mol)
FC(F)(F)O[C@H]1C[C@@H]2CCC[C@H]1C2	0.0
FC(F)(F)O[C@H]1C[C@H]2CCC[C@@H]1C2	0.9